**Acidities (calculated, isolated molecules, 298.15 K, ±0.02 eV)**

**CC(=O)C1CN(N(C)C)CCO1**

ion formed,atom,deprotonation enthalpy (eV)
[CH2-]C(=O)C1CN(N(C)C)CCO1,C,15.772
CC(=O)[C-]1CN(N(C)C)CCO1,C,15.867

**CC(=O)C1CN(N)CCO1**

ion formed,atom,deprotonation enthalpy (eV)
[CH2-]C(=O)C1CN(N)CCO1,C,15.731
CC(=O)[C-]1CN(N)CCO1,C,15.776
CC(=O)C1CN([NH-])CCO1,N,16.625

**CC(=O)C1CN(O)CCO1**

ion formed,atom,deprotonation enthalpy (eV)
[CH2-]C(=O)C1CN(O)CCO1,C,15.735
CC(=O)[C-]1CN(O)CCO1,C,15.754
CC(=O)C1CN([O-])CCO1,O,15.893